Bond dissociation enthalpies (computed, isolated molecules, 298.15 K, ±0.5 kcal/mol)

**COc1cccnc1CO**

{"bond": "C-H", "radicals_formed": "COc1c[c]cnc1CO + [H] (hydrogen atom)", "bond_dissociation_enthalpy_kcal_per_mol": 113.5}
{"bond": "C-H", "radicals_formed": "COc1[c]ccnc1CO + [H] (hydrogen atom)", "bond_dissociation_enthalpy_kcal_per_mol": 112.4}
{"bond": "C-H", "radicals_formed": "COc1cc[c]nc1CO + [H] (hydrogen atom)", "bond_dissociation_enthalpy_kcal_per_mol": 109.7}
{"bond": "O-H", "radicals_formed": "COc1cccnc1C[O] + [H] (hydrogen atom)", "bond_dissociation_enthalpy_kcal_per_mol": 109.1}
{"bond": "C-O", "radicals_formed": "C[O] (methoxy radical) + OCc1[c]cccn1", "bond_dissociation_enthalpy_kcal_per_mol": 102.3}
{"bond": "C-H", "radicals_formed": "[CH2]Oc1cccnc1CO + [H] (hydrogen atom)", "bond_dissociation_enthalpy_kcal_per_mol": 98.2}
{"bond": "C-C", "radicals_formed": "COc1[c]nccc1 + [CH2]O", "bond_dissociation_enthalpy_kcal_per_mol": 96.7}
{"bond": "C-O", "radicals_formed": "[CH2]c1ncccc1OC + [OH] (hydroxyl radical)", "bond_dissociation_enthalpy_kcal_per_mol": 84.5}
{"bond": "C-H", "radicals_formed": "COc1cccnc1[CH]O + [H] (hydrogen atom)", "bond_dissociation_enthalpy_kcal_per_mol": 79.4}
{"bond": "C-O", "radicals_formed": "[CH3] (methyl radical) + [O]c1cccnc1CO", "bond_dissociation_enthalpy_kcal_per_mol": 65.2}

**c1cnc2occc2n1**

{"bond": "C-H", "radicals_formed": "[c]1coc2nccnc12 + [H] (hydrogen atom)", "bond_dissociation_enthalpy_kcal_per_mol": 120.5}
{"bond": "C-H", "radicals_formed": "[c]1cc2nccnc2o1 + [H] (hydrogen atom)", "bond_dissociation_enthalpy_kcal_per_mol": 119.3}
{"bond": "C-H", "radicals_formed": "[c]1cnc2ccoc2n1 + [H] (hydrogen atom)", "bond_dissociation_enthalpy_kcal_per_mol": 109.3}
{"bond": "C-H", "radicals_formed": "[c]1cnc2occc2n1 + [H] (hydrogen atom)", "bond_dissociation_enthalpy_kcal_per_mol": 109.1}

**CC(C)c1cccc(OCC(=O)O)c1**

{"bond": "C-H", "radicals_formed": "CC(C)c1[c]ccc(OCC(=O)O)c1 + [H] (hydrogen atom)", "bond_dissociation_enthalpy_kcal_per_mol": 113.2}
{"bond": "C-H", "radicals_formed": "CC(C)c1c[c]cc(OCC(=O)O)c1 + [H] (hydrogen atom)", "bond_dissociation_enthalpy_kcal_per_mol": 112.7}
{"bond": "C-H", "radicals_formed": "CC(C)c1cc[c]c(OCC(=O)O)c1 + [H] (hydrogen atom)", "bond_dissociation_enthalpy_kcal_per_mol": 112.5}
{"bond": "C-H", "radicals_formed": "CC(C)c1[c]c(OCC(=O)O)ccc1 + [H] (hydrogen atom)", "bond_dissociation_enthalpy_kcal_per_mol": 111.4}
{"bond": "O-H", "radicals_formed": "CC(C)c1cccc(OCC([O])=O)c1 + [H] (hydrogen atom)", "bond_dissociation_enthalpy_kcal_per_mol": 110.3}
{"bond": "C-O", "radicals_formed": "CC(C)c1cccc(OC[C]=O)c1 + [OH] (hydroxyl radical)", "bond_dissociation_enthalpy_kcal_per_mol": 108.5}
{"bond": "C-H", "radicals_formed": "[CH2]C(C)c1cccc(OCC(=O)O)c1 + [H] (hydrogen atom)", "bond_dissociation_enthalpy_kcal_per_mol": 101.6}
{"bond": "C-O", "radicals_formed": "CC(C)c1c[c]ccc1 + [O]CC(=O)O", "bond_dissociation_enthalpy_kcal_per_mol": 101.5}
{"bond": "C-C", "radicals_formed": "C[CH]C (isopropyl radical) + O=C(O)COc1c[c]ccc1", "bond_dissociation_enthalpy_kcal_per_mol": 100.9}
{"bond": "C-H", "radicals_formed": "CC(C)c1cccc(O[CH]C(=O)O)c1 + [H] (hydrogen atom)", "bond_dissociation_enthalpy_kcal_per_mol": 88.6}
{"bond": "C-C", "radicals_formed": "[CH2]Oc1cccc(C(C)C)c1 + O=[C]O", "bond_dissociation_enthalpy_kcal_per_mol": 86.9}
{"bond": "C-H", "radicals_formed": "C[C](C)c1cccc(OCC(=O)O)c1 + [H] (hydrogen atom)", "bond_dissociation_enthalpy_kcal_per_mol": 86.6}
{"bond": "C-C", "radicals_formed": "[CH3] (methyl radical) + C[CH]c1cccc(OCC(=O)O)c1", "bond_dissociation_enthalpy_kcal_per_mol": 77.1}
{"bond": "C-O", "radicals_formed": "CC(C)c1cccc([O])c1 + [CH2]C(=O)O", "bond_dissociation_enthalpy_kcal_per_mol": 58.9}